Reaction thermochemistry, calculated (isolated molecules, 298.15 K, ±2 kJ/mol)

reaction: heat of reaction (kJ/mol)
CSCOCS + hydrogen peroxide (OO) → CS(=O)COCS + water (O): -208
CSCOCSC + chlorine (ClCl) → CSCOC(Cl)SC + hydrogen chloride (Cl): -125